## Reaction enthalpies from bond strengths (computed, gas phase, 298.15 K, bond dissociation enthalpies in kJ/mol, machine-learned potential, ±3 kJ/mol)

N=C(CC(F)F)OCOC(F)(F)F + OO (hydrogen peroxide) → OC(F)F + N=C(CO)OCOC(F)(F)F
Broken: C-C in N=C(CC(F)F)OCOC(F)(F)F 371.0, O-O in OO (hydrogen peroxide) 209.5
Formed: C-O in OC(F)F 468.1, C-O in N=C(CO)OCOC(F)(F)F 367.9
ΔH = 580.5 - 836.0 = -255.5 kJ/mol